## Acidities, calculated (isolated molecules, 298.15 K, ±2 kJ/mol)

### C=CC(O)C(=O)OCCc1ccccc1

| ion formed | atom | deprotonation enthalpy (kJ/mol) |
| --- | --- | --- |
| C=C[C-](O)C(=O)OCCc1ccccc1 | C | 1477 |
| C=CC([O-])C(=O)OCCc1ccccc1 | O | 1503 |

### N#CC(O)CC(=O)CBr

| ion formed | atom | deprotonation enthalpy (kJ/mol) |
| --- | --- | --- |
| N#CC(O)[CH-]C(=O)CBr | C | 1403 |
| N#CC(O)CC(=O)[CH-]Br | C | 1404 |
| N#CC([O-])CC(=O)CBr | O | 1429 |
| N#C[C-](O)CC(=O)CBr | C | 1517 |

### NC(=O)c1cccc(S(=O)(=O)NCBr)c1

| ion formed | atom | deprotonation enthalpy (kJ/mol) |
| --- | --- | --- |
| [NH-]C(=O)c1cccc(S(=O)(=O)NCBr)c1 | N | 1444 |

### CSc1cc(C(=O)O[Si](C)(CC(=O)O)C[Si](C)(C)C)cnn1

| ion formed | atom | deprotonation enthalpy (kJ/mol) |
| --- | --- | --- |
| CSc1cc(C(=O)O[Si](C)(CC(=O)[O-])C[Si](C)(C)C)cnn1 | O | 1398 |
| CSc1cc(C(=O)O[Si](C)([CH-]C(=O)O)C[Si](C)(C)C)cnn1 | C | 1437 |

### CS(=O)(=O)OCCN

| ion formed | atom | deprotonation enthalpy (kJ/mol) |
| --- | --- | --- |
| [CH2-]S(=O)(=O)OCCN | C | 1509 |
| CS(=O)(=O)OCC[NH-] | N | 1577 |

### CC(C)c1cc(Cl)cc(CN)c1

| ion formed | atom | deprotonation enthalpy (kJ/mol) |
| --- | --- | --- |
| CC(C)c1cc(Cl)cc(C[NH-])c1 | N | 1618 |